Computed effects of one substituent (gas phase, 298.15 K, ±2 kJ/mol)

Bond dissociation enthalpy

substituent,molecule,product,bond dissociation enthalpy (kJ/mol)
H,NCC(=O)OCC1CC1,N[CH]C(=O)OCC1CC1 + [H],339
methoxy,COC(N)C(=O)OCC1CC1,CO[C](N)C(=O)OCC1CC1 + [H],345
nitro,NC(C(=O)OCC1CC1)[N+](=O)[O-],N[C](C(=O)OCC1CC1)[N+](=O)[O-] + [H],342
methylsulfonyl,CS(=O)(=O)C(N)C(=O)OCC1CC1,CS(=O)(=O)[C](N)C(=O)OCC1CC1 + [H],340
amino,NC(N)C(=O)OCC1CC1,N[C](N)C(=O)OCC1CC1 + [H],314
aminomethyl,NCC(N)C(=O)OCC1CC1,NC[C](N)C(=O)OCC1CC1 + [H],332
acetamido,CC(=O)NC(N)C(=O)OCC1CC1,CC(=O)N[C](N)C(=O)OCC1CC1 + [H],349
bromo,NC(Br)C(=O)OCC1CC1,N[C](Br)C(=O)OCC1CC1 + [H],363
carboxy,NC(C(=O)O)C(=O)OCC1CC1,N[C](C(=O)O)C(=O)OCC1CC1 + [H],320
methoxycarbonyl,COC(=O)C(N)C(=O)OCC1CC1,COC(=O)[C](N)C(=O)OCC1CC1 + [H],312
phenyl,NC(C(=O)OCC1CC1)c1ccccc1,N[C](C(=O)OCC1CC1)c1ccccc1 + [H],313
fluoro,NC(F)C(=O)OCC1CC1,N[C](F)C(=O)OCC1CC1 + [H],370
cyclopropyl,NC(C(=O)OCC1CC1)C1CC1,N[C](C(=O)OCC1CC1)C1CC1 + [H],330
methyl,CC(N)C(=O)OCC1CC1,C[C](N)C(=O)OCC1CC1 + [H],332
benzyl,NC(Cc1ccccc1)C(=O)OCC1CC1,N[C](Cc1ccccc1)C(=O)OCC1CC1 + [H],337
carbamoyl,NC(=O)C(N)C(=O)OCC1CC1,N[C](C(N)=O)C(=O)OCC1CC1 + [H],297
ethyl,CCC(N)C(=O)OCC1CC1,CC[C](N)C(=O)OCC1CC1 + [H],338
mercapto,NC(S)C(=O)OCC1CC1,N[C](S)C(=O)OCC1CC1 + [H],328
hydroxy,NC(O)C(=O)OCC1CC1,N[C](O)C(=O)OCC1CC1 + [H],331
tert-butyl,CC(C)(C)C(N)C(=O)OCC1CC1,CC(C)(C)[C](N)C(=O)OCC1CC1 + [H],340

Deprotonation enthalpy

substituent,molecule,product,deprotonation enthalpy (kJ/mol)
methoxycarbonyl,COC(=O)COC(=O)C(O)C(C)C,COC(=O)[CH-]OC(=O)C(O)C(C)C,1514
formyl,CC(C)C(O)C(=O)OCC=O,CC(C)C(O)C(=O)O[CH-]C=O,1469
acetyl,CC(=O)COC(=O)C(O)C(C)C,CC(=O)[CH-]OC(=O)C(O)C(C)C,1483
cyano,CC(C)C(O)C(=O)OCC#N,CC(C)C(O)C(=O)O[CH-]C#N,1498
methylsulfonyl,CC(C)C(O)C(=O)OCS(C)(=O)=O,CC(C)C(O)C(=O)O[CH-]S(C)(=O)=O,1493
carbamoyl,CC(C)C(O)C(=O)OCC(N)=O,CC(C)C(O)C(=O)O[CH-]C(N)=O,1520
nitro,CC(C)C(O)C(=O)OC[N+](=O)[O-],CC(C)C(O)C(=O)O[CH-][N+](=O)[O-],1454
carboxy,CC(C)C(O)C(=O)OCC(=O)O,CC(C)C(O)C(=O)O[CH-]C(=O)O,1499

Proton affinity

substituent,molecule,product,proton affinity (kJ/mol)
formyl,[N-]=[N+]=NCC(=O)OCC=O,[N-]=[N+]=NCC(=O)[OH+]CC=O,751
fluoro,[N-]=[N+]=NCC(=O)OCF,[N-]=[N+]=NCC(=O)[OH+]CF,722
isopropyl,CC(C)COC(=O)CN=[N+]=[N-],CC(C)C[OH+]C(=O)CN=[N+]=[N-],771
chloro,[N-]=[N+]=NCC(=O)OCCl,[N-]=[N+]=NCC(=O)[OH+]CCl,729
hydroxy,[N-]=[N+]=NCC(=O)OCO,[N-]=[N+]=NCC(=O)[OH+]CO,742
methylthio,CSCOC(=O)CN=[N+]=[N-],CSC[OH+]C(=O)CN=[N+]=[N-],764
H,COC(=O)CN=[N+]=[N-],C[OH+]C(=O)CN=[N+]=[N-],744
ethyl,CCCOC(=O)CN=[N+]=[N-],CCC[OH+]C(=O)CN=[N+]=[N-],767